**Tautomeric equilibria (computed, isolated molecules, 298.15 K, ±3 kJ/mol)**

tautomer A: tautomer B, ΔH (A to B) (kJ/mol), ΔG (A to B) (kJ/mol), B at equilibrium (%)
C=C(O)OCCc1cccc(C(F)(F)F)c1: CC(=O)OCCc1cccc(C(F)(F)F)c1, -109.8, -109.2, >99
C=CC=C(O)Nc1cccc(C(=O)OC)c1: C=CCC(=O)Nc1cccc(C(=O)OC)c1, -82.0, -82.6, >99
C=CCC(O)=Nc1cccc(C(=O)OC)c1: C=CCC(=O)Nc1cccc(C(=O)OC)c1, -48.7, -49.7, >99